# Bonds broken and formed, computed (gas phase, 298.15 K, bond dissociation enthalpies in kJ/mol, ±1.8 kJ/mol)

SCNCCl + water (O) → ONCCl + methanethiol (CS)
Broken: N-C in SCNCCl 337.7, O-H in water (O) 496.4
Formed: N-O in ONCCl 268.8, C-H in methanethiol (CS) 396.7
ΔH = 834.1 - 665.5 = 168.6 kJ/mol